Reaction energies, calculated (isolated molecules, 298.15 K, from a machine-learned potential, ±0.6 kcal/mol)

reaction	type	ΔH (kcal/mol)	Gibbs energy of reaction (kcal/mol)
CC1CCNCN1 + chlorine (ClCl) -> CC1CC(Cl)NCN1 + hydrogen chloride (Cl)	chlorination of a saturated carbon	-32.0	-31.5
CC1CCNCN1 + chlorine (ClCl) -> CC1(Cl)CCNCN1 + hydrogen chloride (Cl)	chlorination of a saturated carbon	-37.7	-36.9
CC1CCOC(C)C1 + chlorine (ClCl) -> CC1CCOC(C)(Cl)C1 + hydrogen chloride (Cl)	chlorination of a saturated carbon	-35.7	-34.8
CC1CCOC(C)C1 + chlorine (ClCl) -> CC1CC(C)OC(Cl)C1 + hydrogen chloride (Cl)	chlorination of a saturated carbon	-34.5	-33.9
CC1CCOCN1 + chlorine (ClCl) -> CC1CCOC(Cl)N1 + hydrogen chloride (Cl)	chlorination of a saturated carbon	-35.3	-34.8
CC1CCOCN1 + chlorine (ClCl) -> ClCC1CCOCN1 + hydrogen chloride (Cl)	chlorination of a saturated carbon	-28.4	-27.8